Reaction enthalpies from bond strengths, calculated (gas phase, 298.15 K, bond dissociation enthalpies in kcal/mol, ±0.5 kcal/mol)

CSCCC(C)C=O + chlorine, ClCl → CC(C=O)CCl + CSCCl
Broken: C-C in CSCCC(C)C=O 82.8, Cl-Cl in chlorine, ClCl 57.8
Formed: C-Cl in CC(C=O)CCl 84.5, C-Cl in CSCCl 76.0
ΔH = 140.6 - 160.5 = -19.9 kcal/mol

CSCCC(C)N(C)C + hydrogen, [H][H] → methane, C + CSCCCN(C)C
Broken: C-C in CSCCC(C)N(C)C 80.4, H-H in hydrogen, [H][H] 104.1
Formed: C-H in methane, C 104.7, C-H in CSCCCN(C)C 92.0
ΔH = 184.5 - 196.7 = -12.2 kcal/mol